Tautomers (computed, isolated molecules, 298.15 K, machine-learned potential, ±4 kJ/mol)

tautomer A	tautomer B	ΔH (A to B) (kJ/mol)	ΔG (A to B) (kJ/mol)	B at equilibrium (%)
CC(=O)c1c(CN)cc2cnc3ccc(N)cc3c2c1O	CC(=O)C1=C(CN)Cc2cnc3ccc(N)cc3c2C1=O	56.6	49.9	<1
CC(=O)c1c(CN)cc2cnc3ccc(N)cc3c2c1O	CC(=O)C1=C(CN)Cc2cnc3c(c2C1=O)CC(=N)C=C3	134.4	125.8	<1
CC(=O)c1c(CN)cc2cnc3ccc(N)cc3c2c1O	CC(O)=C1C(=O)c2c(cnc3c2CC(=N)C=C3)C=C1CN	109.5	107.1	<1